# Isomers of C3H4F3N5, calculated (isolated molecules, 298.15 K, ±0.5 kcal/mol)

{"isomer": "FC(F)(F)CNc1nn[nH]n1", "relative_enthalpy_kcal_per_mol": 0.0}
{"isomer": "FC(F)(F)NCn1ncnn1", "relative_enthalpy_kcal_per_mol": 1.9}
{"isomer": "N[C@H](c1nnn[nH]1)C(F)(F)F", "relative_enthalpy_kcal_per_mol": 1.0}